Computed electron affinities of radicals (gas phase, 298.15 K, from a machine-learned potential, ±0.03 eV)

radical,anion,electron affinity (eV)
[CH2]C(=O)OCC=CC(=O)CC(=O)OC,[CH2-]C(=O)OCC=CC(=O)CC(=O)OC,2.247
COC(=O)[CH]C(=O)C=CCOC(C)=O,COC(=O)[CH-]C(=O)C=CCOC(C)=O,2.993